## Proton affinities of C=CCOC=CCOC, computed (isolated molecules, 298.15 K, machine-learned potential, ±2 kJ/mol)

ion formed	atom	proton affinity (kJ/mol)
C=CCOC=CC[OH+]C	O	873.4
C=CC[OH+]C=CCOC	O	872.2